**Calculated acidities (isolated molecules, 298.15 K, ±0.5 kcal/mol)**

CSCC(=O)OCF

ion formed: atom | deprotonation enthalpy (kcal/mol)
- CS[CH-]C(=O)OCF: C | 350.8

CSNC(N)=O

- CS[N-]C(N)=O: N | 354.3
- CSNC([NH-])=O: N | 358.5

C#CC=CCC

- [C-]#CC=CCC: C | 374.1

CN(C)CC(Br)CO

- CN(C)CC(Br)C[O-]: O | 367.0

O=S(=O)(O)OCCBr

- O=S(=O)([O-])OCCBr: O | 306.2

COC1CCN(S)C1

- COC1CCN([S-])C1: S | 351.7

C=COC(=O)CC(C)C

- C=COC(=O)[CH-]C(C)C: C | 361.5

CC(C)c1nc(O)cs1

- CC(C)c1nc([O-])cs1: O | 348.0